# Bond strengths (calculated, isolated molecules, 298.15 K, some bonds left out, from a machine-learned potential, ±0.02 eV)

## CC(C)CNC(=O)OCC(=O)O

bond: radicals formed; bond dissociation enthalpy (eV)
C-C: methyl radical ([CH3]) + C[CH]CNC(=O)OCC(=O)O; 3.856
C-C: isopropyl radical (C[CH]C) + [CH2]NC(=O)OCC(=O)O; 3.620
C-N: [CH2]C(C)C + [NH]C(=O)OCC(=O)O; 4.257
C-N: CC(C)C[NH] + O=[C]OCC(=O)O; 4.527
C-O: CC(C)CN[C]=O + [O]CC(=O)O; 4.382
C-O: CC(C)CNC([O])=O + [CH2]C(=O)O; 3.609
C-C: [CH2]OC(=O)NCC(C)C + O=[C]O; 3.915
C-O: CC(C)CNC(=O)OC[C]=O + hydroxyl radical ([OH]); 4.734
C-H: [CH2]C(C)CNC(=O)OCC(=O)O + hydrogen atom ([H]); 4.414
C-H: C[C](C)CNC(=O)OCC(=O)O + hydrogen atom ([H]); 4.231
C-H: CC(C)[CH]NC(=O)OCC(=O)O + hydrogen atom ([H]); 4.172
N-H: CC(C)C[N]C(=O)OCC(=O)O + hydrogen atom ([H]); 4.672
C-H: CC(C)CNC(=O)O[CH]C(=O)O + hydrogen atom ([H]); 3.988
O-H: CC(C)CNC(=O)OCC([O])=O + hydrogen atom ([H]); 4.819

## C=CC(O)C(=O)OCC1CC1

C-C: vinyl radical ([CH]=C) + O=C([CH]O)OCC1CC1; 3.732
C-O: C=C[CH]C(=O)OCC1CC1 + hydroxyl radical ([OH]); 3.366
C-C: C=C[CH]O + O=[C]OCC1CC1; 3.228
C-O: C=CC(O)C([O])=O + [CH2]C1CC1; 3.930
C-C: [CH2]OC(=O)C(O)C=C + [CH]1CC1; 4.332
C-H: [CH]=CC(O)C(=O)OCC1CC1 + hydrogen atom ([H]); 4.864
C-H: C=[C]C(O)C(=O)OCC1CC1 + hydrogen atom ([H]); 4.794
C-H: C=C[C](O)C(=O)OCC1CC1 + hydrogen atom ([H]); 3.162
O-H: C=CC([O])C(=O)OCC1CC1 + hydrogen atom ([H]); 4.843
C-H: C=CC(O)C(=O)O[CH]C1CC1 + hydrogen atom ([H]); 4.237
C-H: C=CC(O)C(=O)OC[C]1CC1 + hydrogen atom ([H]); 4.661
C-H: C=CC(O)C(=O)OCC1[CH]C1 + hydrogen atom ([H]); 4.729